Computed positions (pm) and forces (nN, ±0.014), a distorted molecule. Atoms in the order of the SMILES, hydrogens last

CC#C[C@H](Cc1cccs1)N=O:

Energy above the relaxed shape: 70 zJ

atom x y z Fx Fy Fz
C1 -85.7 -280.7 201.3 0.067 0.025 0.005
C2 -40.7 -223.4 75.0 -0.028 -0.050 0.067
C3 -3.5 -174.5 -28.7 0.008 0.035 -0.035
C4 38.0 -108.7 -151.1 0.008 0.208 0.123
C5 134.6 9.1 -129.7 -1.333 1.866 0.235
C6 73.1 124.4 -43.6 7.883 -11.331 2.521
C7 2.4 223.3 -77.1 -5.239 7.186 -2.935
C8 -35.8 304.3 33.2 -0.360 0.775 1.015
C9 13.4 257.3 151.6 -0.248 0.379 -0.057
S10 105.0 114.5 129.2 -0.442 0.402 -1.123
N11 -76.6 -53.7 -234.3 0.088 0.016 -0.040
O12 -185.9 -74.3 -190.1 -0.088 -0.017 0.034
H13 -191.5 -305.0 196.3 -0.047 -0.011 -0.001
H14 -70.5 -209.8 282.6 -0.001 -0.009 -0.026
H15 -30.6 -371.7 224.3 -0.006 0.007 -0.007
H16 85.5 -179.1 -219.9 0.033 -0.026 -0.016
H17 227.8 -30.5 -89.6 -0.154 0.361 0.344
H18 156.4 52.2 -227.5 0.080 -0.149 -0.096
H19 -25.8 242.8 -179.5 -0.120 0.174 -0.019
H20 -96.4 393.1 25.0 -0.031 0.053 0.031
H21 0.7 298.7 250.1 -0.070 0.107 -0.015